## Vibrations, calculated (gas phase, harmonic)

### COCCOC(=N)CN, C5H12N2O2

Frequencies (harmonic, cm-1): 43, 72, 88, 97, 150, 206, 222, 234, 283, 331, 383, 474, 538, 570, 660, 830, 862, 890, 919, 926, 997, 1053, 1064, 1118, 1130, 1147, 1180, 1186, 1191, 1240, 1277, 1319, 1337, 1367, 1402, 1435, 1456, 1481, 1486, 1493, 1500, 1510, 1524, 1663, 1722, 2982, 2993, 3032, 3046, 3052, 3083, 3092, 3140, 3145, 3486, 3526, 3616
Zero-point energy: 114.7 kcal/mol
Entropy at 298.15 K (vibrations below 60 cm^-1 counted as 60): 426.9 J/(mol K)
Rotational constants (GHz): 3.473, 0.710, 0.679

### COCCOC(=N)Cc1ccc(N)cc1, C11H16N2O2

Frequencies (harmonic, cm-1): 19, 22, 50, 57, 78, 89, 137, 174, 231, 242, 270, 278, 294, 332, 365, 399, 416, 418, 510, 523, 546, 573, 626, 653, 665, 736, 800, 831, 832, 855, 867, 870, 903, 937, 951, 957, 972, 1035, 1059, 1063, 1093, 1127, 1144, 1144, 1181, 1191, 1199, 1203, 1234, 1240, 1276, 1306, 1316, 1336, 1341, 1358, 1390, 1422, 1443, 1472, 1472, 1481, 1482, 1500, 1510, 1524, 1563, 1633, 1658, 1677, 1704, 2982, 2992, 3044, 3051, 3053, 3082, 3095, 3138, 3144, 3167, 3168, 3182, 3185, 3507, 3568, 3671
Zero-point energy: 164.8 kcal/mol
Entropy at 298.15 K (vibrations below 60 cm^-1 counted as 60): 523.5 J/(mol K)
Rotational constants (GHz): 1.600, 0.217, 0.205